Computed conformers of O=N[C@@H](CCO)CCCO (isolated molecules, atoms numbered as in the SMILES, hydrogens last, ±0.1 kcal/mol):

| conformer | shape | ΔE (kcal/mol) |
| --- | --- | --- |
| 1 | O1-N2-C3-C4 103°; N2-C3-C4-C5 178°; C3-C4-C5-O6 62°; C4-C5-O6-H16 -67°; N2-C3-C7-C8 158°; hydrogen bond O6-H···O10 1.93 Å | 0.00 |
| 2 | O1-N2-C3-C4 121°; N2-C3-C4-C5 -89°; C3-C4-C5-O6 -74°; C4-C5-O6-H16 23°; N2-C3-C7-C8 176°; hydrogen bond O6-H···O10 1.98 Å | 0.05 |
| 3 | O1-N2-C3-C4 -3°; N2-C3-C4-C5 179°; C3-C4-C5-O6 57°; C4-C5-O6-H16 -180°; N2-C3-C7-C8 -71° | 0.35 |
| 4 | O1-N2-C3-C4 110°; N2-C3-C4-C5 177°; C3-C4-C5-O6 57°; C4-C5-O6-H16 -180°; N2-C3-C7-C8 63° | 0.45 |
| 5 | O1-N2-C3-C4 126°; N2-C3-C4-C5 -72°; C3-C4-C5-O6 -67°; C4-C5-O6-H16 172°; N2-C3-C7-C8 171° | 1.06 |